Proton affinities of C=C(C=NO)ON=C(CNC)c1cc(NO)co1 (calculated, isolated molecules, 298.15 K, ±3 kJ/mol)

| ion formed | atom | proton affinity (kJ/mol) |
| --- | --- | --- |
| C=C(C=NO)ON=C(C[NH2+]C)c1cc(NO)co1 | N | 981 |
| C=C(C=NO)O[NH+]=C(CNC)c1cc(NO)co1 | N | 936 |
| C=C(C=NO)ON=C(CNC)c1cc([NH2+]O)co1 | N | 867 |
| C=C(C=NO)[OH+]N=C(CNC)c1cc(NO)co1 | O | 837 |